Bond dissociation enthalpies (calculated, isolated molecules, 298.15 K, some bonds left out, ±0.5 kcal/mol)

C=CC(C=O)N(C)C

bond	radicals formed	bond dissociation enthalpy (kcal/mol)
C-H	[CH]=CC(C=O)N(C)C + [H] (hydrogen atom)	111.6
C-H	C=[C]C(C=O)N(C)C + [H] (hydrogen atom)	108.7
C-H	[CH2]N(C)C(C=C)C=O + [H] (hydrogen atom)	93.1
C-H	C=CC([C]=O)N(C)C + [H] (hydrogen atom)	88.5
C-N	C=CC(C=O)[N]C + [CH3] (methyl radical)	79.1
C-C	[CH]=C (vinyl radical) + CN(C)[CH]C=O	75.5
C-H	C=C[C](C=O)N(C)C + [H] (hydrogen atom)	72.3
C-C	C=C[CH]N(C)C + [CH]=O (formyl radical)	61.0
C-N	C=C[CH]C=O + C[N]C	58.4

C=CC(C=O)NC(C)=O

bond	radicals formed	bond dissociation enthalpy (kcal/mol)
C-H	[CH]=CC(C=O)NC(C)=O + [H] (hydrogen atom)	111.7
C-H	C=[C]C(C=O)NC(C)=O + [H] (hydrogen atom)	109.8
C-H	[CH2]C(=O)NC(C=C)C=O + [H] (hydrogen atom)	100.5
C-N	C=CC([NH])C=O + C[C]=O (acetyl radical)	97.7
C-H	C=CC([C]=O)NC(C)=O + [H] (hydrogen atom)	91.2
C-C	C=CC(C=O)N[C]=O + [CH3] (methyl radical)	89.2
C-C	[CH]=C (vinyl radical) + CC(=O)N[CH]C=O	79.4
C-N	C=C[CH]C=O + CC([NH])=O	76.1
C-H	C=C[C](C=O)NC(C)=O + [H] (hydrogen atom)	74.1
C-C	C=C[CH]NC(C)=O + [CH]=O (formyl radical)	63.2

C=CC(C=O)S(C)(=O)=O

bond	radicals formed	bond dissociation enthalpy (kcal/mol)
C-H	[CH]=CC(C=O)S(C)(=O)=O + [H] (hydrogen atom)	112.0
C-H	C=[C]C(C=O)S(C)(=O)=O + [H] (hydrogen atom)	109.7
C-H	[CH2]S(=O)(=O)C(C=C)C=O + [H] (hydrogen atom)	104.9
C-C	[CH]=C (vinyl radical) + CS(=O)(=O)[CH]C=O	97.3
C-H	C=CC([C]=O)S(C)(=O)=O + [H] (hydrogen atom)	91.9
C-H	C=C[C](C=O)S(C)(=O)=O + [H] (hydrogen atom)	83.1
C-S	C=CC(C=O)[S](=O)=O + [CH3] (methyl radical)	73.1
C-C	C=C[CH]S(C)(=O)=O + [CH]=O (formyl radical)	67.6
C-S	C=C[CH]C=O + C[S](=O)=O	49.3

C=CC(C=O)S(C)=O

bond	radicals formed	bond dissociation enthalpy (kcal/mol)
C-H	[CH]=CC(C=O)S(C)=O + [H] (hydrogen atom)	111.5
C-H	C=[C]C(C=O)S(C)=O + [H] (hydrogen atom)	108.5
C-H	[CH2]S(=O)C(C=C)C=O + [H] (hydrogen atom)	101.4
C-C	[CH]=C (vinyl radical) + CS(=O)[CH]C=O	92.8
C-H	C=CC([C]=O)S(C)=O + [H] (hydrogen atom)	90.5
C-H	C=C[C](C=O)S(C)=O + [H] (hydrogen atom)	81.8
C-C	C=C[CH]S(C)=O + [CH]=O (formyl radical)	67.0
C-S	C=CC(C=O)[S]=O + [CH3] (methyl radical)	55.4
C-S	C=C[CH]C=O + C[S]=O	32.7